# Electron affinities of radicals, calculated (gas phase, 298.15 K, ±0.5 kcal/mol)

radical: anion | electron affinity (kcal/mol)
- [O]Cc1ncc(C(=O)O)cn1: O=C(O)c1cnc(C[O-])nc1 | 52.7
- Nc1ncc(C[O])cn1: Nc1ncc(C[O-])cn1 | 55.3
- [NH]c1ncc(F)cn1: [NH-]c1ncc(F)cn1 | 56.7
- [NH]c1ncc(CO)cn1: [NH-]c1ncc(CO)cn1 | 61.4
- O=C(O)c1cnc([S])nc1: O=C(O)c1cnc([S-])nc1 | 74.3
- [NH]c1ncc(C=O)cn1: [NH-]c1ncc(C=O)cn1 | 75.4
- [O]C(=O)c1ncc(-c2ccccc2)cn1: O=C([O-])c1ncc(-c2ccccc2)cn1 | 84.1
- [O]C(=O)c1ncc(C(=O)O)cn1: O=C(O)c1cnc(C(=O)[O-])nc1 | 86.9
- [O]C(=O)c1cnc(C2CC2)nc1: O=C([O-])c1cnc(C2CC2)nc1 | 92.2
- [O]C(=O)c1cnc(S)nc1: O=C([O-])c1cnc(S)nc1 | 95.7
- [O]C(=O)c1cnc(CO)nc1: O=C([O-])c1cnc(CO)nc1 | 98.0
- [O]C(=O)c1cnc(Br)nc1: O=C([O-])c1cnc(Br)nc1 | 100.0
- [O]C(=O)c1cnc(C(F)(F)F)nc1: O=C([O-])c1cnc(C(F)(F)F)nc1 | 102.7
- [O]C(=O)c1cnc(C(=O)O)nc1: O=C([O-])c1cnc(C(=O)O)nc1 | 105.5
- [O]C(=O)c1cnc([N+](=O)[O-])nc1: O=C([O-])c1cnc([N+](=O)[O-])nc1 | 105.9